**Conformers (calculated, gas phase, atoms numbered as in the SMILES, hydrogens last, ±0.004 eV)**

C(=C/[C@@H]1CS[C@H]2CCCO[C@H]2C1)/c1cnsn1:

| conformer | shape | relative energy (eV) |
| --- | --- | --- |
| 1 | C1-C2-C3-C4 -145°; C2-C1-C13-C14 -18°; C2 on C3 equatorial; C7 on C6 equatorial; O10 on C11 axial; S5 on C6 axial; C12 on C11 equatorial | 0.000 |
| 2 | C1-C2-C3-C4 -90°; C2-C1-C13-C14 -163°; C2 on C3 equatorial; C7 on C6 equatorial; O10 on C11 axial; S5 on C6 axial; C12 on C11 equatorial | 0.030 |
| 3 | C1-C2-C3-C4 -99°; C2-C1-C13-C14 23°; C2 on C3 equatorial; C7 on C6 equatorial; O10 on C11 axial; S5 on C6 axial; C12 on C11 equatorial | 0.051 |
| 4 | C1-C2-C3-C4 -132°; C2-C1-C13-C14 170°; C2 on C3 equatorial; C7 on C6 equatorial; O10 on C11 axial; S5 on C6 axial; C12 on C11 equatorial | 0.063 |

C#CC(=O)/C=C\[C@@H](O)C#CC:

| conformer | shape | relative energy (eV) |
| --- | --- | --- |
| 1 | C2-C3-C5-C6 162°; C5-C6-C7-O8 75°; C6-C7-O8-H16 -73°; hydrogen bond O8-H···O4 2.04 Å | 0.000 |
| 2 | C2-C3-C5-C6 -168°; C5-C6-C7-O8 -55°; C6-C7-O8-H16 67°; hydrogen bond O8-H···O4 1.85 Å | 0.019 |
| 3 | C2-C3-C5-C6 -170°; C5-C6-C7-O8 152°; C6-C7-O8-H16 166° | 0.043 |
| 4 | C2-C3-C5-C6 -167°; C5-C6-C7-O8 148°; C6-C7-O8-H16 166° | 0.043 |
| 5 | C2-C3-C5-C6 14°; C5-C6-C7-O8 144°; C6-C7-O8-H16 167° | 0.110 |

CO[C@@](O)(Cc1cnc(C)[nH]1)C(C)=O:

| conformer | shape | relative energy (eV) |
| --- | --- | --- |
| 1 | C1-O2-C3-O4 -60°; O2-C3-O4-H18 -91°; O2-C3-C5-C6 166°; C3-C5-C6-C7 -126°; O2-C3-C12-C13 -68°; hydrogen bond O4-H···O14 1.98 Å | 0.000 |
| 2 | C1-O2-C3-O4 54°; O2-C3-O4-H18 -120°; O2-C3-C5-C6 56°; C3-C5-C6-C7 127°; O2-C3-C12-C13 -52°; hydrogen bond O4-H···O14 1.93 Å; hydrogen bond N11-H···O2 2.25 Å | 0.003 |
| 3 | C1-O2-C3-O4 -47°; O2-C3-O4-H18 -102°; O2-C3-C5-C6 -71°; C3-C5-C6-C7 130°; O2-C3-C12-C13 -62°; hydrogen bond O4-H···O14 1.93 Å; hydrogen bond N11-H···O4 2.20 Å | 0.073 |
| 4 | C1-O2-C3-O4 60°; O2-C3-O4-H18 78°; O2-C3-C5-C6 -67°; C3-C5-C6-C7 -112°; O2-C3-C12-C13 149° | 0.079 |
| 5 | C1-O2-C3-O4 -47°; O2-C3-O4-H18 -107°; O2-C3-C5-C6 54°; C3-C5-C6-C7 132°; O2-C3-C12-C13 -56°; hydrogen bond O4-H···O14 1.92 Å; hydrogen bond N11-H···O2 2.26 Å | 0.083 |

COC(=O)Oc1cc(S(=O)(=O)NCO)cc2ncncc12:

| conformer | shape | relative energy (eV) |
| --- | --- | --- |
| 1 | C1-O2-C3-O4 0°; O2-C3-O5-C6 180°; C3-O5-C6-C7 52°; C7-C8-S9-O10 164°; C8-S9-N12-C13 69°; hydrogen bond O14-H···O4 2.04 Å | 0.000 |
| 2 | C1-O2-C3-O4 0°; O2-C3-O5-C6 -178°; C3-O5-C6-C7 44°; C7-C8-S9-O10 40°; C8-S9-N12-C13 -92°; hydrogen bond O14-H···O11 2.20 Å | 0.060 |
| 3 | C1-O2-C3-O4 0°; O2-C3-O5-C6 -179°; C3-O5-C6-C7 46°; C7-C8-S9-O10 160°; C8-S9-N12-C13 94°; hydrogen bond O14-H···O11 2.21 Å | 0.069 |